Computed reaction thermochemistry (isolated molecules, 298.15 K, machine-learned potential, ±4 kJ/mol)

reaction: type, heat of reaction (kJ/mol), ΔG (kJ/mol)
- CC(=O)OC1CC(=O)N(Cc2ccccc2)C1 + O[N+](=O)[O-] → CC(=O)OC1CC(=O)N(Cc2ccc([N+](=O)[O-])cc2)C1 + O: nitration of the aromatic ring with nitric acid, -127.1, -120.9
- CC(=O)OC1CC(=O)N(Cc2ccccc2)C1 + O → CC(=O)O + O=C1CC(O)CN1Cc1ccccc1: hydrolysis of the C(=O)-O bond, 19.0, 9.0